## Conformers (calculated, isolated molecules, atoms numbered as in the SMILES, hydrogens last, from a machine-learned potential, ±0.4 kJ/mol)

### CC(=O)CNC(=O)OCC=O

conformer: shape | relative energy (kJ/mol)
1: C1-C2-C4-N5 179°; C2-C4-N5-C6 -177°; C4-N5-C6-O7 0°; N5-C6-O8-C9 178°; C6-O8-C9-C10 68° | 0.0
2: C1-C2-C4-N5 -178°; C2-C4-N5-C6 -169°; C4-N5-C6-O7 -7°; N5-C6-O8-C9 -173°; C6-O8-C9-C10 75° | 0.3
3: C1-C2-C4-N5 179°; C2-C4-N5-C6 -173°; C4-N5-C6-O7 -3°; N5-C6-O8-C9 -179°; C6-O8-C9-C10 -169° | 4.7
4: C1-C2-C4-N5 -178°; C2-C4-N5-C6 -167°; C4-N5-C6-O7 168°; N5-C6-O8-C9 171°; C6-O8-C9-C10 -77° | 6.1
5: C1-C2-C4-N5 176°; C2-C4-N5-C6 161°; C4-N5-C6-O7 -164°; N5-C6-O8-C9 -168°; C6-O8-C9-C10 76° | 6.3

### OCCO[SiH2]F

1: H7-O1-C2-C3 -80°; O1-C2-C3-O4 68°; C2-C3-O4-Si5 -84°; C3-O4-Si5-F6 84° | 0.0
2: H7-O1-C2-C3 56°; O1-C2-C3-O4 -61°; C2-C3-O4-Si5 169°; C3-O4-Si5-F6 69° | 2.5
3: H7-O1-C2-C3 -52°; O1-C2-C3-O4 60°; C2-C3-O4-Si5 120°; C3-O4-Si5-F6 -69° | 4.1
4: H7-O1-C2-C3 -64°; O1-C2-C3-O4 -59°; C2-C3-O4-Si5 61°; C3-O4-Si5-F6 37° | 6.8
5: H7-O1-C2-C3 -55°; O1-C2-C3-O4 61°; C2-C3-O4-Si5 -179°; C3-O4-Si5-F6 -179° | 9.8